Distorted molecules: computed positions (Å) and forces (eV/Å, ±0.009); atoms in the order of the SMILES, hydrogens last

**CC/N=C\C=C\N**

Energy above the relaxed shape: 3.067 eV

atom x y z Fx Fy Fz
C1 -0.316 -0.131 3.246 -0.282 -5.653 -2.993
C2 -0.184 -0.327 1.665 -3.479 -1.398 2.057
N3 0.270 0.827 1.176 3.004 5.830 -6.038
C4 0.452 1.015 -0.249 -0.837 -1.483 8.514
C5 0.118 -0.031 -1.016 0.739 0.152 -9.539
C6 0.334 0.256 -2.572 -0.672 0.017 6.228
N7 0.054 -0.538 -3.618 -1.039 -3.085 4.835
H8 0.668 -0.066 3.553 1.883 0.575 1.091
H9 -0.690 -1.190 3.574 0.175 2.180 0.121
H10 -0.903 0.683 3.447 -1.463 1.692 0.707
H11 0.427 -1.158 1.381 0.435 -0.969 0.119
H12 -1.221 -0.486 1.233 0.638 -0.453 0.512
H13 0.940 1.906 -0.501 0.263 1.032 -0.628
H14 -0.278 -0.978 -0.786 -0.344 -0.698 0.737
H15 0.676 1.284 -2.690 0.134 -0.392 -0.648
H16 0.028 -0.148 -4.465 -0.394 1.382 -3.856
H17 -0.604 -1.316 -3.341 1.239 1.271 -1.218

**C=CCNC(=S)NBr**

Energy above the relaxed shape: 0.180 eV

atom x y z Fx Fy Fz
C1 -1.129 -0.498 -2.433 -0.597 0.151 -2.699
C2 -1.040 -0.407 -1.136 -0.450 -0.295 1.212
C3 0.061 -1.043 -0.364 -0.063 -0.007 0.471
N4 0.743 -0.047 0.415 1.609 2.016 0.418
C5 0.387 0.345 1.651 -0.038 -0.829 0.056
S6 -0.817 -0.373 2.567 0.190 0.281 -0.208
N7 1.184 1.269 2.320 0.753 -0.467 -1.652
Br8 2.127 2.601 1.291 -0.369 -0.422 0.358
H9 -0.367 -0.974 -3.061 -0.237 0.067 0.424
H10 -1.992 -0.093 -2.999 0.678 -0.184 0.543
H11 -1.833 0.080 -0.571 0.235 -0.079 0.059
H12 -0.318 -1.753 0.386 0.033 -0.064 -0.523
H13 0.803 -1.497 -1.030 -0.277 -0.099 0.167
H14 1.446 0.558 -0.058 -0.860 -0.782 0.509
H15 0.683 1.695 3.054 -0.607 0.714 0.865

**N[C@@H](C=O)CCF**

Energy above the relaxed shape: 6.103 eV

atom x y z Fx Fy Fz
N1 1.338 0.243 1.122 -2.443 2.656 5.996
C2 0.260 0.591 0.295 1.426 -0.424 -6.222
C3 0.885 1.406 -1.038 12.176 -2.655 9.149
O4 2.296 1.718 -0.933 -8.110 -2.027 -1.452
C5 -0.282 -0.650 -0.552 -6.164 5.735 0.038
C6 -1.350 -1.320 0.144 1.081 5.535 8.840
F7 -2.578 -0.287 0.653 2.519 -2.100 -2.045
H8 2.225 -0.082 0.807 0.209 0.543 -0.571
H9 1.320 0.960 2.044 0.851 -2.890 -3.542
H10 -0.655 1.187 0.615 1.586 -0.956 0.353
H11 0.326 1.979 -1.507 -4.943 4.973 -5.442
H12 0.252 -1.311 -1.036 3.853 -3.207 -1.798
H13 -0.962 -0.268 -1.488 1.753 0.009 1.595
H14 -1.715 -2.136 -0.189 -3.226 -5.047 -2.695
H15 -1.022 -1.478 1.267 -0.566 -0.145 -2.202

**N#CC[C@@](N)(O)CCF**

Energy above the relaxed shape: 5.867 eV

atom x y z Fx Fy Fz
N1 -3.724 -0.735 0.467 10.709 3.048 -5.387
C2 -2.528 -0.390 -0.158 -10.778 -2.917 5.191
C3 -1.240 -0.128 -0.768 0.347 5.282 7.684
C4 -0.100 -0.573 0.410 3.231 5.578 -3.042
N5 -0.173 0.392 1.501 -3.618 -0.214 -6.466
O6 -0.056 -1.858 0.676 -5.634 -1.712 4.001
C7 1.419 -0.237 -0.286 -6.970 -3.577 -0.400
C8 1.611 1.050 -0.770 4.195 4.203 1.029
F9 1.032 1.341 -1.943 -0.774 -0.052 -1.444
H10 -1.070 0.986 -1.003 -0.448 -1.865 0.298
H11 -1.061 -0.715 -1.482 1.264 -4.455 -5.972
H12 0.365 0.409 2.216 5.762 -0.708 5.114
H13 -1.024 0.454 1.935 -3.209 0.200 0.503
H14 -1.080 -1.799 1.343 4.116 -1.508 -2.557
H15 2.008 -0.534 0.460 2.753 -0.784 2.827
H16 1.466 -0.961 -1.079 0.356 -0.388 -0.482
H17 1.370 1.907 -0.060 0.305 -1.256 -0.663
H18 2.771 0.992 -0.902 -1.607 1.123 -0.235

**C=CCCC(=O)CO**

Energy above the relaxed shape: 5.171 eV

atom x y z Fx Fy Fz
C1 -0.512 -1.323 2.754 1.123 1.635 -1.808
C2 -0.011 -0.340 1.879 2.594 -15.365 0.610
C3 0.995 -0.892 0.741 1.443 7.665 3.037
C4 0.505 -0.482 -0.642 4.812 -11.897 2.842
C5 0.241 0.727 -0.933 -3.070 14.582 -4.717
O6 0.560 1.852 -0.422 -0.335 -3.653 -0.231
C7 -0.668 0.991 -2.300 -4.852 7.509 10.586
O8 -0.855 2.463 -2.585 1.947 -2.455 2.267
H9 -1.294 -1.104 3.438 -0.349 0.438 0.664
H10 -0.182 -2.397 2.818 -0.115 1.386 -0.664
H11 -0.173 0.543 1.790 -2.602 10.540 -0.408
H12 1.263 -1.864 0.942 0.582 -2.071 -0.127
H13 1.911 -0.075 0.954 -1.546 -2.602 -0.467
H14 -0.296 -1.132 -0.642 -2.595 -0.916 -1.185
H15 1.216 -1.045 -1.378 -1.080 1.488 0.670
H16 -1.666 0.625 -2.078 -0.114 -0.270 0.160
H17 -0.327 0.528 -2.975 4.984 -6.004 -9.782
H18 -0.360 2.780 -1.757 -0.826 -0.010 -1.450

**O=[N+]([O-])c1ccc(C/N=C/CO)cc1**

Energy above the relaxed shape: 1.660 eV

atom x y z Fx Fy Fz
O1 2.622 -4.522 -0.078 -0.308 -2.587 1.574
N2 2.695 -3.432 -0.520 2.200 1.873 -3.666
O3 3.587 -3.124 -1.404 -2.162 0.145 2.117
C4 1.674 -2.474 -0.153 2.339 3.287 -2.531
C5 1.711 -1.162 -0.700 2.709 -1.069 -2.536
C6 0.784 -0.223 -0.378 -0.888 -3.962 2.904
C7 -0.171 -0.558 0.625 -0.193 0.587 0.008
C8 -1.184 0.554 1.043 -1.861 -4.616 -1.300
N9 -0.950 1.762 0.403 -0.882 1.762 -0.560
C10 -1.902 2.294 -0.275 -0.181 -1.707 0.807
C11 -1.699 3.643 -0.796 -1.227 1.636 -1.015
O12 -0.462 4.200 -0.466 -2.490 3.143 -2.141
C13 -0.205 -1.853 1.200 2.523 3.005 -3.343
C14 0.778 -2.743 0.758 -3.313 -2.566 3.601
H15 2.540 -0.963 -1.497 -1.648 -0.300 1.663
H16 0.831 0.704 -0.727 0.117 3.683 -1.579
H17 -1.163 0.592 2.118 -0.072 0.493 0.452
H18 -2.248 0.035 0.717 1.989 1.394 0.905
H19 -2.901 1.753 -0.461 1.338 0.801 0.316
H20 -1.807 3.625 -1.909 0.007 -0.013 0.624
H21 -2.583 4.303 -0.436 1.430 -0.889 -0.360
H22 0.032 3.597 -0.024 2.116 -3.042 2.175
H23 -0.931 -2.035 1.881 -1.839 -1.065 2.068
H24 0.731 -3.729 1.213 0.294 0.007 -0.182